Calculated enthalpies of isomers (isolated molecules, 298.15 K, machine-learned potential, ±0.008 eV)

C5H9NO3

| isomer | ΔH relative to the lowest isomer listed (eV) |
| --- | --- |
| COC/C(C)=C/[N+](=O)[O-] | 0.000 |
| COC/C(C)=C\[N+](=O)[O-] | 0.000 |

C5H9ClS

| isomer | ΔH relative to the lowest isomer listed (eV) |
| --- | --- |
| CS[C@H]1C[C@@H]1CCl | 0.000 |
| CS[C@H]1C[C@H]1CCl | 0.016 |